## Calculated bond dissociation enthalpy by substituent (gas phase, 298.15 K, from a machine-learned potential, ±0.02 eV)

substituent      molecule                  product                            bond dissociation enthalpy (eV)
benzyl           OCCCc1cccc(Cc2ccccc2)c1   OC[CH]Cc1cccc(Cc2ccccc2)c1 + [H]   4.302
dimethylamino    CN(C)c1cccc(CCCO)c1       CN(C)c1cccc(C[CH]CO)c1 + [H]       4.305
isopropyl        CC(C)c1cccc(CCCO)c1       CC(C)c1cccc(C[CH]CO)c1 + [H]       4.311
H                OCCCc1ccccc1              OC[CH]Cc1ccccc1 + [H]              4.315
tert-butyl       CC(C)(C)c1cccc(CCCO)c1    CC(C)(C)c1cccc(C[CH]CO)c1 + [H]    4.317
hydroxymethyl    OCCCc1cccc(CO)c1          OC[CH]Cc1cccc(CO)c1 + [H]          4.318
methyl           Cc1cccc(CCCO)c1           Cc1cccc(C[CH]CO)c1 + [H]           4.327
acetamido        CC(=O)Nc1cccc(CCCO)c1     CC(=O)Nc1cccc(C[CH]CO)c1 + [H]     4.327
aminomethyl      NCc1cccc(CCCO)c1          NCc1cccc(C[CH]CO)c1 + [H]          4.327
methylthio       CSc1cccc(CCCO)c1          CSc1cccc(C[CH]CO)c1 + [H]          4.332
vinyl            C=Cc1cccc(CCCO)c1         C=Cc1cccc(C[CH]CO)c1 + [H]         4.333
methoxy          COc1cccc(CCCO)c1          COc1cccc(C[CH]CO)c1 + [H]          4.335
amino            Nc1cccc(CCCO)c1           Nc1cccc(C[CH]CO)c1 + [H]           4.335
formyl           O=Cc1cccc(CCCO)c1         O=Cc1cccc(C[CH]CO)c1 + [H]         4.335
ethynyl          C#Cc1cccc(CCCO)c1         C#Cc1cccc(C[CH]CO)c1 + [H]         4.337
trifluoromethyl  OCCCc1cccc(C(F)(F)F)c1    OC[CH]Cc1cccc(C(F)(F)F)c1 + [H]    4.338
methylsulfonyl   CS(=O)(=O)c1cccc(CCCO)c1  CS(=O)(=O)c1cccc(C[CH]CO)c1 + [H]  4.348
chloro           OCCCc1cccc(Cl)c1          OC[CH]Cc1cccc(Cl)c1 + [H]          4.354
acetyl           CC(=O)c1cccc(CCCO)c1      CC(=O)c1cccc(C[CH]CO)c1 + [H]      4.358
cyano            N#Cc1cccc(CCCO)c1         N#Cc1cccc(C[CH]CO)c1 + [H]         4.361